Calculated isomers (isolated molecules, 298.15 K)

**C6H10O2S2 (±0.2 kcal/mol)**

isomer	relative enthalpy (kcal/mol)
CS[C@H]1C[C@@H](SC)C(=O)O1	1.3
CS[C@H]1C[C@H](SC)C(=O)O1	0.0

**C8H9FN2O2 (±0.6 kcal/mol)**

isomer	relative enthalpy (kcal/mol)
CN(C)c1c(F)cccc1[N+](=O)[O-]	92.1
Nc1ccc([C@H](F)C[N+](=O)[O-])cc1	69.0
CN(C)c1cc(C(=O)O)cc(F)n1	0.0

**C20H24N2S (±0.3 kcal/mol)**

isomer	relative enthalpy (kcal/mol)
c1ccc2cc(/N=N/[C@H]3CCCC[C@H]4CSCC[C@H]43)ccc2c1	1.3
c1ccc2cc(/N=N/[C@H]3CCCC[C@@H]4CSCC[C@@H]43)ccc2c1	0.0
c1ccc2cc(/N=N/[C@H]3CCCC[C@@H]4CSCC[C@H]43)ccc2c1	0.7

**C14H16O2 (±0.3 kcal/mol)**

isomer	relative enthalpy (kcal/mol)
C=CC/C=C/[C@H](C=O)c1ccc(OC)cc1	0.0
C=CC/C=C\[C@H](C=O)c1ccc(OC)cc1	0.3

**C10H11NS (±0.5 kcal/mol)**

isomer	relative enthalpy (kcal/mol)
CSC=C=Cc1ccc(N)cc1	28.1
S/C=C(/c1ccncc1)C1CC1	29.9
CSCc1cccc(CC#N)c1	0.8
Cc1ccc(C[C@H](S)C#N)cc1	0.0

**C6H10BrF (±0.4 kcal/mol)**

isomer	relative enthalpy (kcal/mol)
F[C@H](Br)CCC1CC1	9.5
FC[C@H](Br)C1CCC1	7.3
FCC[C@H](Br)C1CC1	8.0
F[C@H](Br)CC1CCC1	7.6
C=C(C)[C@H](Br)CCF	0.0

**C9H15N (±0.2 kcal/mol)**

isomer	relative enthalpy (kcal/mol)
C1CN[C@]23C[C@H]2CC[C@@H]3C1	0.0
C1CN[C@]23C[C@H]2CC[C@H]3C1	2.9

**C10H19FNOP (±0.2 kcal/mol)**

isomer	relative enthalpy (kcal/mol)
CP(C)O[C@H]1CN[C@H]2[C@@H]1CCC[C@H]2F	0.9
CP(C)O[C@H]1CN[C@@H]2[C@H]1CCC[C@H]2F	1.5
CP(C)O[C@H]1CN[C@H]2[C@@H]1CCC[C@@H]2F	0.0
CP(C)O[C@H]1CN[C@H]2[C@H]1CCC[C@H]2F	1.7